# Enthalpies of isomers of C4H7N3 (computed, gas phase, 298.15 K, machine-learned potential, ±0.3 kcal/mol)

| isomer | ΔH relative to the lowest isomer listed (kcal/mol) |
| --- | --- |
| NNc1cc[nH]c1 | 37.8 |
| NCc1ncc[nH]1 | 6.1 |
| NCc1cnc[nH]1 | 8.1 |
| N#C[C@H]1N[C@@H]1CN | 39.4 |
| NCc1ccn[nH]1 | 19.1 |
| Cc1nnc(C)[nH]1 | 7.9 |
| NN1C=CNC=C1 | 57.7 |
| N#CC/N=C/CN | 30.7 |
| C=CN1CCN=N1 | 55.5 |
| N#C[C@H]1C[N@@]1CN | 43.7 |
| C=C[C@H]1CN=NN1 | 55.7 |
| Cc1cnc(N)[nH]1 | 0.0 |